**Enthalpies of homolysis, computed (gas phase, 298.15 K, ±0.5 kcal/mol)**

C=CCN=CCC(N)=O:

| bond | radicals formed | enthalpy of homolysis (kcal/mol) |
| --- | --- | --- |
| N-H | C=CCN=CCC([NH])=O + hydrogen atom, [H] | 114.5 |
| C-H | [CH]=CCN=CCC(N)=O + hydrogen atom, [H] | 111.6 |
| C-H | C=[C]CN=CCC(N)=O + hydrogen atom, [H] | 109.1 |
| C-N | C=CCN=CC[C]=O + amino radical, [NH2] | 101.0 |
| C-H | C=CCN=[C]CC(N)=O + hydrogen atom, [H] | 97.0 |
| C-C | vinyl radical, [CH]=C + [CH2]N=CCC(N)=O | 88.9 |
| C-C | [CH]=NCC=C + [CH2]C(N)=O | 88.5 |
| C-H | C=CCN=C[CH]C(N)=O + hydrogen atom, [H] | 86.1 |
| C-H | C=C[CH]N=CCC(N)=O + hydrogen atom, [H] | 79.4 |
| C-C | [CH2]C=NCC=C + N[C]=O | 77.8 |
| C-N | allyl radical, [CH2]C=C + [N]=CCC(N)=O | 62.6 |

C=CCN=CCCC:

| bond | radicals formed | enthalpy of homolysis (kcal/mol) |
| --- | --- | --- |
| C-H | [CH]=CCN=CCCC + hydrogen atom, [H] | 111.3 |
| C-H | C=[C]CN=CCCC + hydrogen atom, [H] | 108.7 |
| C-H | [CH2]CCC=NCC=C + hydrogen atom, [H] | 101.3 |
| C-H | C=CCN=CC[CH]C + hydrogen atom, [H] | 98.8 |
| C-H | C=CCN=[C]CCC + hydrogen atom, [H] | 96.6 |
| C-C | [CH]=NCC=C + [CH2]CC | 90.2 |
| C-C | [CH2]CC=NCC=C + methyl radical, [CH3] | 89.6 |
| C-C | vinyl radical, [CH]=C + [CH2]N=CCCC | 88.9 |
| C-H | C=CCN=C[CH]CC + hydrogen atom, [H] | 88.1 |
| C-C | [CH2]C=NCC=C + ethyl radical, [CH2]C | 78.0 |
| C-H | C=C[CH]N=CCCC + hydrogen atom, [H] | 77.5 |
| C-N | allyl radical, [CH2]C=C + CCCC=[N] | 60.0 |